Conformers (computed, isolated molecules, atoms numbered as in the SMILES, hydrogens last, machine-learned potential, ±0.004 eV)

**N#CCNC(=O)c1cccc(C(N)=O)c1**

conformer	shape	energy above the lowest (eV)
1	C2-C3-N4-C5 -85°; C3-N4-C5-O6 -7°; N4-C5-C7-C8 -159°; C10-C11-C12-N13 -18°; C11-C12-N13-H22 -21°	0.000
2	C2-C3-N4-C5 -85°; C3-N4-C5-O6 -7°; N4-C5-C7-C8 23°; C10-C11-C12-N13 164°; C11-C12-N13-H22 -17°	0.012
3	C2-C3-N4-C5 174°; C3-N4-C5-O6 -5°; N4-C5-C7-C8 21°; C10-C11-C12-N13 164°; C11-C12-N13-H22 -18°	0.013
4	C2-C3-N4-C5 -115°; C3-N4-C5-O6 -3°; N4-C5-C7-C8 -23°; C10-C11-C12-N13 -163°; C11-C12-N13-H22 18°	0.016
5	C2-C3-N4-C5 175°; C3-N4-C5-O6 -4°; N4-C5-C7-C8 -162°; C10-C11-C12-N13 -19°; C11-C12-N13-H22 -21°	0.019

**CC(C)(C)/C(=C/CS(=O)(=O)c1ccco1)c1c[nH]c(C#N)c1**

conformer	shape	energy above the lowest (eV)
1	C1-C2-C5-C6 120°; C5-C6-C7-S8 105°; C6-C7-S8-O9 172°; C7-S8-C11-C12 -112°; C2-C5-C16-C17 108°	0.000
2	C1-C2-C5-C6 2°; C5-C6-C7-S8 -114°; C6-C7-S8-O9 -42°; C7-S8-C11-C12 -105°; C2-C5-C16-C17 -89°	0.008
3	C1-C2-C5-C6 1°; C5-C6-C7-S8 -105°; C6-C7-S8-O9 55°; C7-S8-C11-C12 -104°; C2-C5-C16-C17 -108°	0.017

**COC/C=C/C=C/C=C/C=O**

conformer	shape	energy above the lowest (eV)
1	C1-O2-C3-C4 180°; O2-C3-C4-C5 0°; C4-C5-C6-C7 180°; C6-C7-C8-C9 180°; C8-C9-C10-O11 -180°	0.000
2	C1-O2-C3-C4 -179°; O2-C3-C4-C5 -126°; C4-C5-C6-C7 -180°; C6-C7-C8-C9 -180°; C8-C9-C10-O11 180°	0.027
3	C1-O2-C3-C4 -77°; O2-C3-C4-C5 -121°; C4-C5-C6-C7 179°; C6-C7-C8-C9 180°; C8-C9-C10-O11 180°	0.081
4	C1-O2-C3-C4 -70°; O2-C3-C4-C5 123°; C4-C5-C6-C7 180°; C6-C7-C8-C9 180°; C8-C9-C10-O11 0°	0.094
5	C1-O2-C3-C4 -178°; O2-C3-C4-C5 -126°; C4-C5-C6-C7 -179°; C6-C7-C8-C9 -179°; C8-C9-C10-O11 0°	0.105

**COC/C=C/C=C\C=C/C=O**

conformer	shape	energy above the lowest (eV)
1	C1-O2-C3-C4 -180°; O2-C3-C4-C5 0°; C4-C5-C6-C7 180°; C6-C7-C8-C9 -180°; C8-C9-C10-O11 0°	0.000
2	C1-O2-C3-C4 82°; O2-C3-C4-C5 9°; C4-C5-C6-C7 -180°; C6-C7-C8-C9 179°; C8-C9-C10-O11 180°	0.007
3	C1-O2-C3-C4 70°; O2-C3-C4-C5 -123°; C4-C5-C6-C7 180°; C6-C7-C8-C9 -180°; C8-C9-C10-O11 -1°	0.023
4	C1-O2-C3-C4 -176°; O2-C3-C4-C5 -126°; C4-C5-C6-C7 -180°; C6-C7-C8-C9 179°; C8-C9-C10-O11 1°	0.034
5	C1-O2-C3-C4 79°; O2-C3-C4-C5 122°; C4-C5-C6-C7 -179°; C6-C7-C8-C9 -179°; C8-C9-C10-O11 180°	0.063

**COC/C=C/C=C\C=C\C=O**

conformer	shape	energy above the lowest (eV)
1	C1-O2-C3-C4 -180°; O2-C3-C4-C5 0°; C4-C5-C6-C7 -180°; C6-C7-C8-C9 -180°; C8-C9-C10-O11 -180°	0.000
2	C1-O2-C3-C4 71°; O2-C3-C4-C5 -124°; C4-C5-C6-C7 180°; C6-C7-C8-C9 180°; C8-C9-C10-O11 -180°	0.029
3	C1-O2-C3-C4 -82°; O2-C3-C4-C5 -10°; C4-C5-C6-C7 179°; C6-C7-C8-C9 -179°; C8-C9-C10-O11 -180°	0.036
4	C1-O2-C3-C4 176°; O2-C3-C4-C5 126°; C4-C5-C6-C7 180°; C6-C7-C8-C9 -179°; C8-C9-C10-O11 180°	0.037
5	C1-O2-C3-C4 -77°; O2-C3-C4-C5 -121°; C4-C5-C6-C7 179°; C6-C7-C8-C9 -180°; C8-C9-C10-O11 -180°	0.092

**CN(CC#N)c1nc(OCC(=O)N[C@H]2CCCCCN2)c[nH]1**

conformer	shape	energy above the lowest (eV)
1	C1-N2-C3-C4 -161°; C1-N2-C6-N7 0°; N7-C8-O9-C10 9°; C8-O9-C10-C11 67°; O9-C10-C11-O12 -162°	0.000
2	C1-N2-C3-C4 -160°; C1-N2-C6-N7 1°; N7-C8-O9-C10 55°; C8-O9-C10-C11 -99°; O9-C10-C11-O12 -149°; hydrogen bond N13-H···N7 2.05 Å	0.012
3	C1-N2-C3-C4 -73°; C1-N2-C6-N7 -30°; N7-C8-O9-C10 -17°; C8-O9-C10-C11 175°; O9-C10-C11-O12 176°	0.073
4	C1-N2-C3-C4 -60°; C1-N2-C6-N7 164°; N7-C8-O9-C10 15°; C8-O9-C10-C11 178°; O9-C10-C11-O12 179°	0.093
5	C1-N2-C3-C4 160°; C1-N2-C6-N7 -2°; N7-C8-O9-C10 0°; C8-O9-C10-C11 -176°; O9-C10-C11-O12 -177°	0.234